**Calculated bonds broken and formed (gas phase, 298.15 K, bond dissociation enthalpies in kJ/mol, from a machine-learned potential, ±2 kJ/mol)**

CN(C)c1cc(C(=O)O)no1 + [H][H] → O=C(O)c1ccon1 + CNC
Broken: C-N in CN(C)c1cc(C(=O)O)no1 452.1, H-H in [H][H] 435.4
Formed: C-H in O=C(O)c1ccon1 501.5, N-H in CNC 392.6
ΔH = 887.5 - 894.1 = -6.6 kJ/mol